Calculated bond lengths and angles (isolated molecules, atoms numbered as in the SMILES, hydrogens last):

Clc1csc(Br)n1

bond	length (Å)
Cl1-C2	1.711
C2:C3	1.361
C3:S4	1.714
S4:C5	1.719
C5-Br6	1.864
C5:N7	1.294
N7:C2	1.368
C3-H8	1.075

angle	value (degrees)
Cl1-C2-C3	124.1
Cl1-C2-N7	118.9
C3-C2-N7	117.0
C2-C3-S4	108.9
C3-S4-C5	88.8
S4-C5-Br6	120.3
S4-C5-N7	116.4
Br6-C5-N7	123.3
C5-N7-C2	108.8

Clc1nccs1

bond	length (Å)
Cl1-C2	1.708
C2:N3	1.291
N3:C4	1.376
C4:C5	1.361
C5:S6	1.715
S6:C2	1.724
C4-H7	1.077
C5-H8	1.076

angle	value (degrees)
Cl1-C2-N3	123.6
Cl1-C2-S6	120.1
N3-C2-S6	116.3
C2-N3-C4	109.4
N3-C4-C5	116.0
C4-C5-S6	109.8
C5-S6-C2	88.6

FC(F)(F)c1csc(-c2ccccc2)n1

bond	length (Å)
F1-C2	1.338
C2-F3	1.334
C2-F4	1.334
C2-C5	1.495
C5:C6	1.360
C6:S7	1.707
S7:C8	1.738
C8-C9	1.467
C9:C10	1.397
C10:C11	1.387
C11:C12	1.392
C12:C13	1.391
C13:C14	1.389
C8:N15	1.305
N15:C5	1.364
C14:C9	1.395
C6-H16	1.075
C10-H17	1.080
C11-H18	1.081
C12-H19	1.080
C13-H20	1.080
C14-H21	1.083

angle	value (degrees)
F1-C2-F3	107.6
F1-C2-F4	107.6
F1-C2-C5	110.7
F3-C2-F4	107.3
F3-C2-C5	111.7
F4-C2-C5	111.7
C2-C5-C6	124.9
C2-C5-N15	118.4
C6-C5-N15	116.7
C5-C6-S7	109.1
C6-S7-C8	89.8
S7-C8-C9	122.4
S7-C8-N15	113.9
C9-C8-N15	123.7

FC(F)(F)c1csc(C(F)(F)F)n1

bond	length (Å)
F1-C2	1.337
C2-F3	1.332
C2-F4	1.332
C2-C5	1.498
C5:C6	1.364
C6:S7	1.703
S7:C8	1.719
C8-C9	1.504
C9-F10	1.338
C9-F11	1.328
C9-F12	1.328
C8:N13	1.297
N13:C5	1.364
C6-H14	1.076

angle	value (degrees)
F1-C2-F3	107.8
F1-C2-F4	107.8
F1-C2-C5	110.3
F3-C2-F4	107.6
F3-C2-C5	111.6
F4-C2-C5	111.5
C2-C5-C6	125.0
C2-C5-N13	118.8
C6-C5-N13	116.2
C5-C6-S7	109.6
C6-S7-C8	88.8
S7-C8-C9	121.8
S7-C8-N13	116.0
C9-C8-N13	122.2

FC(F)(F)c1csc(C2CC2)n1

bond	length (Å)
F1-C2	1.335
C2-F3	1.335
C2-F4	1.338
C2-C5	1.495
C5:C6	1.359
C6:S7	1.710
S7:C8	1.732
C8-C9	1.469
C9-C10	1.511
C10-C11	1.492
C8:N12	1.302
N12:C5	1.368
C11-C9	1.510
C6-H13	1.075
C9-H14	1.080
C10-H15	1.079
C10-H16	1.079
C11-H17	1.079
C11-H18	1.079

angle	value (degrees)
F1-C2-F3	107.2
F1-C2-F4	107.5
F1-C2-C5	111.7
F3-C2-F4	107.5
F3-C2-C5	111.8
F4-C2-C5	110.8
C2-C5-C6	124.8
C2-C5-N12	118.4
C6-C5-N12	116.8
C5-C6-S7	108.9
C6-S7-C8	89.8
S7-C8-C9	121.4
S7-C8-N12	114.3
C9-C8-N12	124.3

Fc1csc(Br)n1

bond	length (Å)
F1-C2	1.322
C2:C3	1.358
C3:S4	1.716
S4:C5	1.717
C5-Br6	1.863
C5:N7	1.296
N7:C2	1.357
C3-H8	1.075

angle	value (degrees)
F1-C2-C3	124.1
F1-C2-N7	117.7
C3-C2-N7	118.3
C2-C3-S4	108.0
C3-S4-C5	89.1
S4-C5-Br6	120.3
S4-C5-N7	116.3
Br6-C5-N7	123.3
C5-N7-C2	108.3